## Conformers, computed (isolated molecules, atoms numbered as in the SMILES, hydrogens last, machine-learned potential, ±0.1 kcal/mol)

### OC/C=C/C=C\C=C\C1CCC1

| conformer | shape | relative energy (kcal/mol) |
| --- | --- | --- |
| 1 | H13-O1-C2-C3 -56°; O1-C2-C3-C4 119°; C3-C4-C5-C6 179°; C5-C6-C7-C8 -179°; C7-C8-C9-C10 -127° | 0.00 |
| 2 | H13-O1-C2-C3 -61°; O1-C2-C3-C4 -9°; C3-C4-C5-C6 178°; C5-C6-C7-C8 -180°; C7-C8-C9-C10 129° | 0.43 |
| 3 | H13-O1-C2-C3 -55°; O1-C2-C3-C4 121°; C3-C4-C5-C6 -177°; C5-C6-C7-C8 180°; C7-C8-C9-C10 130° | 1.05 |
| 4 | H13-O1-C2-C3 -169°; O1-C2-C3-C4 -126°; C3-C4-C5-C6 178°; C5-C6-C7-C8 180°; C7-C8-C9-C10 -128° | 1.29 |
| 5 | H13-O1-C2-C3 62°; O1-C2-C3-C4 8°; C3-C4-C5-C6 -178°; C5-C6-C7-C8 -180°; C7-C8-C9-C10 131° | 1.49 |

### OC/C=C/C=C/C=C\Cl

| conformer | shape | relative energy (kcal/mol) |
| --- | --- | --- |
| 1 | H10-O1-C2-C3 56°; O1-C2-C3-C4 -121°; C3-C4-C5-C6 180°; C5-C6-C7-C8 -180° | 0.00 |
| 2 | H10-O1-C2-C3 -171°; O1-C2-C3-C4 -127°; C3-C4-C5-C6 180°; C5-C6-C7-C8 180° | 1.17 |
| 3 | H10-O1-C2-C3 -55°; O1-C2-C3-C4 122°; C3-C4-C5-C6 -27°; C5-C6-C7-C8 180° | 3.06 |
| 4 | H10-O1-C2-C3 -180°; O1-C2-C3-C4 1°; C3-C4-C5-C6 28°; C5-C6-C7-C8 180° | 3.77 |
| 5 | H10-O1-C2-C3 -64°; O1-C2-C3-C4 -118°; C3-C4-C5-C6 28°; C5-C6-C7-C8 180° | 4.36 |

### OC/C=C/C=C\C=C/Cl

| conformer | shape | relative energy (kcal/mol) |
| --- | --- | --- |
| 1 | H10-O1-C2-C3 56°; O1-C2-C3-C4 -121°; C3-C4-C5-C6 179°; C5-C6-C7-C8 179° | 0.00 |
| 2 | H10-O1-C2-C3 64°; O1-C2-C3-C4 8°; C3-C4-C5-C6 -178°; C5-C6-C7-C8 -179° | 0.20 |
| 3 | H10-O1-C2-C3 -171°; O1-C2-C3-C4 -126°; C3-C4-C5-C6 180°; C5-C6-C7-C8 -180° | 1.14 |
| 4 | H10-O1-C2-C3 63°; O1-C2-C3-C4 114°; C3-C4-C5-C6 180°; C5-C6-C7-C8 180° | 1.40 |
| 5 | H10-O1-C2-C3 57°; O1-C2-C3-C4 -122°; C3-C4-C5-C6 40°; C5-C6-C7-C8 -173° | 2.92 |

### OC/C=C/C=C\C=C\Cl

| conformer | shape | relative energy (kcal/mol) |
| --- | --- | --- |
| 1 | H10-O1-C2-C3 -56°; O1-C2-C3-C4 120°; C3-C4-C5-C6 -180°; C5-C6-C7-C8 -179° | 0.00 |
| 2 | H10-O1-C2-C3 171°; O1-C2-C3-C4 126°; C3-C4-C5-C6 -179°; C5-C6-C7-C8 -179° | 1.14 |
| 3 | H10-O1-C2-C3 -63°; O1-C2-C3-C4 -115°; C3-C4-C5-C6 180°; C5-C6-C7-C8 180° | 1.44 |
| 4 | H10-O1-C2-C3 56°; O1-C2-C3-C4 -121°; C3-C4-C5-C6 41°; C5-C6-C7-C8 -175° | 3.04 |
| 5 | H10-O1-C2-C3 -56°; O1-C2-C3-C4 120°; C3-C4-C5-C6 -174°; C5-C6-C7-C8 42° | 3.05 |

### OC/C=C/C=C/C=C/Oc1ccccc1

| conformer | shape | relative energy (kcal/mol) |
| --- | --- | --- |
| 1 | H16-O1-C2-C3 53°; O1-C2-C3-C4 -121°; C3-C4-C5-C6 178°; C5-C6-C7-C8 179°; C7-C8-O9-C10 -155° | 0.00 |
| 2 | H16-O1-C2-C3 -54°; O1-C2-C3-C4 122°; C3-C4-C5-C6 -178°; C5-C6-C7-C8 -179°; C7-C8-O9-C10 -3° | 0.55 |
| 3 | H16-O1-C2-C3 -180°; O1-C2-C3-C4 -1°; C3-C4-C5-C6 179°; C5-C6-C7-C8 179°; C7-C8-O9-C10 -154° | 0.99 |
| 4 | H16-O1-C2-C3 -169°; O1-C2-C3-C4 -124°; C3-C4-C5-C6 -179°; C5-C6-C7-C8 -179°; C7-C8-O9-C10 155° | 1.31 |
| 5 | H16-O1-C2-C3 55°; O1-C2-C3-C4 -122°; C3-C4-C5-C6 26°; C5-C6-C7-C8 -180°; C7-C8-O9-C10 -153° | 2.99 |

### OC/C=C/C=C\C=C/Oc1ccccc1

| conformer | shape | relative energy (kcal/mol) |
| --- | --- | --- |
| 1 | H16-O1-C2-C3 54°; O1-C2-C3-C4 -120°; C3-C4-C5-C6 179°; C5-C6-C7-C8 -176°; C7-C8-O9-C10 -155° | 0.00 |
| 2 | H16-O1-C2-C3 -180°; O1-C2-C3-C4 0°; C3-C4-C5-C6 179°; C5-C6-C7-C8 -178°; C7-C8-O9-C10 -153° | 0.75 |
| 3 | H16-O1-C2-C3 63°; O1-C2-C3-C4 -112°; C3-C4-C5-C6 -165°; C5-C6-C7-C8 46°; C7-C8-O9-C10 -140° | 0.81 |
| 4 | H16-O1-C2-C3 -65°; O1-C2-C3-C4 -1°; C3-C4-C5-C6 -170°; C5-C6-C7-C8 46°; C7-C8-O9-C10 -142° | 0.97 |
| 5 | H16-O1-C2-C3 61°; O1-C2-C3-C4 117°; C3-C4-C5-C6 -179°; C5-C6-C7-C8 176°; C7-C8-O9-C10 154° | 1.43 |